Tautomers (calculated, gas phase, 298.15 K, ±2 kJ/mol)

tautomer A	tautomer B	ΔH (A to B) (kJ/mol)	ΔG (A to B) (kJ/mol)	B at equilibrium (%)
CC(=O)c1ncc([N+](=O)[O-])cn1	C=C(O)c1ncc([N+](=O)[O-])cn1	11.9	15.9	<1
COc1cc(OC(C)=O)c(C=O)o1	C=C(O)Oc1cc(OC)oc1C=O	96.1	100.6	<1
CC(=O)Oc1ccc(C2CC2)nn1	C=C(O)Oc1ccc(C2CC2)nn1	85.9	90.3	<1
C=CCC(CB(O)O)C(=O)O	C=CCC(CB(O)O)=C(O)O	95.9	96.0	<1